## Enthalpies of isomers of C5H10FNSi (computed, gas phase, 298.15 K, ±0.18 kcal/mol)

isomer: ΔH relative to the lowest isomer listed (kcal/mol)
C=C[C@H]([SiH3])N/C=C/F: 2.9
C=C[C@H]([SiH3])N/C=C\F: 0.0